Calculated isomers (isolated molecules, 298.15 K):

**C6H4N4OS (±2 kJ/mol)**

isomer,ΔH relative to the lowest isomer listed (kJ/mol)
C(=C\c1cnsn1)/c1conn1,190.9
c1ncc(Oc2cnsc2)nn1,160.7
C=C(C(N)=O)c1nsc(C#N)n1,0.0

**C13H11FN2 (±1.1 kJ/mol)**

isomer,ΔH relative to the lowest isomer listed (kJ/mol)
Fc1ccc(C/N=C/c2ccncc2)cc1,0.0
Fc1ccc(C/N=C\c2ccncc2)cc1,21.6

**C12H16O2S (±3 kJ/mol)**

isomer,ΔH relative to the lowest isomer listed (kJ/mol)
C[C@@H](Cc1cccs1)OC(=O)CC1CC1,71.0
CS(=O)(=O)CCc1cccc(C2CC2)c1,99.8
COC(=O)c1cccc(C(C)C)c1SC,0.0
c1ccc(S[C@@H]2CCOCCCO2)cc1,121.8
CS(=O)(=O)c1cccc(CC2CCC2)c1,108.5
COCCC(=O)SCCc1ccccc1,45.4

**C9H17NO3 (±1 kJ/mol)**

isomer,ΔH relative to the lowest isomer listed (kJ/mol)
CC(C)(C)/C=N/OC(=O)CCCO,0.0
CC(C)(C)/C=N\OC(=O)CCCO,12.6